Acidities (computed, isolated molecules, 298.15 K, ±0.7 kcal/mol)

CC(NC(=O)C1CCCCOC1)c1ncc2c(n1)SCOC2:

ion formed: atom | deprotonation enthalpy (kcal/mol)
CC([N-]C(=O)C1CCCCOC1)c1ncc2c(n1)SCOC2: N | 354.5
CC(NC(=O)[C-]1CCCCOC1)c1ncc2c(n1)SCOC2: C | 370.9

CC(NN)Oc1cnc2c(CN)cc(NN)cc2c1:

CC(NN)Oc1cnc2c(CN)cc([N-]N)cc2c1: N | 351.4
CC(NN)Oc1cnc2c(CN)cc(N[NH-])cc2c1: N | 368.6
CC(N[NH-])Oc1cnc2c(CN)cc(NN)cc2c1: N | 376.9
CC(NN)Oc1cnc2c(C[NH-])cc(NN)cc2c1: N | 389.5

CC(NO)NC1(C)SCCN1C#N:

CC(N[O-])NC1(C)SCCN1C#N: O | 362.8
CC([N-]O)NC1(C)SCCN1C#N: N | 370.9

CC(NO)Oc1cc(F)ccc1OCN(O)c1ncno1:

CC(NO)Oc1cc(F)ccc1OCN([O-])c1ncno1: O | 331.7

CC(O)(C[N+](=O)[O-])c1cnon1:

CC(O)([CH-][N+](=O)[O-])c1cnon1: C | 333.6
CC([O-])(C[N+](=O)[O-])c1cnon1: O | 344.5